Calculated electron affinities of radicals (isolated molecules, 298.15 K, ±0.02 eV)

radical: anion, electron affinity (eV)
- [C]#Cc1cc(C(C)=O)[nH]n1: [C-]#Cc1cc(C(C)=O)[nH]n1, 3.333
- C#Cc1cc(C([CH2])=O)[nH]n1: C#Cc1cc(C([CH2-])=O)[nH]n1, 2.572
- C#CC1=N[N]C(C(C)=O)=C1: C#Cc1cc(C(C)=O)[n-]n1, 3.699
- CC(C)[C]1CC(Br)CCC1=O: CC(C)[C-]1CC(Br)CCC1=O, 1.948
- CC(C)C1CC(Br)C[CH]C1=O: CC(C)C1CC(Br)C[CH-]C1=O, 2.070